Calculated enthalpies of homolysis (gas phase, 298.15 K, ±0.5 kcal/mol)

C#CCC#CCC(C)(C)C

bond: radicals formed; enthalpy of homolysis (kcal/mol)
- C-C: [C]#C + [CH2]C#CCC(C)(C)C; 110.8
- C-C: C#C[CH2] + [C]#CCC(C)(C)C; 110.6
- C-C: [C]#CCC#C + [CH2]C(C)(C)C; 126.9
- C-C: C#CCC#C[CH2] + C[C](C)C; 77.2
- C-C: C#CCC#CC[C](C)C + [CH3]; 88.9
- C-H: [C]#CCC#CCC(C)(C)C + [H]; 133.4
- C-H: C#C[CH]C#CCC(C)(C)C + [H]; 80.1
- C-H: C#CCC#C[CH]C(C)(C)C + [H]; 90.1
- C-H: C#CCC#CCC([CH2])(C)C + [H]; 102.6

NCc1cocc1Cl

- C-N: [NH2] + [CH2]c1cocc1Cl; 74.6
- C-C: [CH2]N + Clc1[c]coc1; 104.9
- C-Cl: NCc1[c]coc1 + [Cl]; 101.7
- N-H: [NH]Cc1cocc1Cl + [H]; 101.1
- C-H: N[CH]c1cocc1Cl + [H]; 84.2
- C-H: NCc1[c]occ1Cl + [H]; 119.9
- C-H: NCc1co[c]c1Cl + [H]; 121.3

O=C(NCCl)NC[N+](=O)[O-]

- C-N: O=[C]NC[N+](=O)[O-] + [NH]CCl; 97.1
- C-N: [NH]C(=O)NC[N+](=O)[O-] + [CH2]Cl; 91.7
- C-Cl: [CH2]NC(=O)NC[N+](=O)[O-] + [Cl]; 78.7
- C-N: O=[C]NCCl + [NH]C[N+](=O)[O-]; 95.6
- C-N: [NH]C(=O)NCCl + [CH2][N+](=O)[O-]; 93.2
- N-H: O=C([N]CCl)NC[N+](=O)[O-] + [H]; 106.6
- C-H: O=C(N[CH]Cl)NC[N+](=O)[O-] + [H]; 95.6
- N-H: O=C([N]C[N+](=O)[O-])NCCl + [H]; 108.1
- C-H: O=C(N[CH][N+](=O)[O-])NCCl + [H]; 87.9
- C-N: [CH2]NC(=O)NCCl + O=[N+][O-]; 56.2